Bond dissociation enthalpies of CC(=O)CC(C)OO, computed (gas phase, 298.15 K, some bonds left out, ±1.9 kJ/mol)

| bond | radicals formed | bond dissociation enthalpy (kJ/mol) |
| --- | --- | --- |
| C-C | [CH3] + CC(C[C]=O)OO | 358.3 |
| C-C | C[C]=O + [CH2]C(C)OO | 358.4 |
| C-O | C[CH]CC(C)=O + [O]O | 303.6 |
| O-O | CC(=O)CC(C)[O] + [OH] | 195.2 |
| C-H | [CH2]C(=O)CC(C)OO + [H] | 401.6 |
| C-H | CC(=O)[CH]C(C)OO + [H] | 394.2 |
| C-H | [CH2]C(CC(C)=O)OO + [H] | 430.3 |
| O-H | CC(=O)CC(C)O[O] + [H] | 359.8 |